**Conformers (calculated, isolated molecules, atoms numbered as in the SMILES, hydrogens last, machine-learned potential, ±0.4 kJ/mol)**

**CC(=O)O[C@H](c1ccccc1)c1ccc(N)cc1**

{"conformer": "1", "shape": "C1-C2-O4-C5 -177°; C2-O4-C5-C6 -152°; O4-C5-C6-C7 169°; O4-C5-C12-C13 -101°; C14-C15-N16-H30 157°", "delta_e_kj_per_mol": 0.0}
{"conformer": "2", "shape": "C1-C2-O4-C5 -177°; C2-O4-C5-C6 -152°; O4-C5-C6-C7 -14°; O4-C5-C12-C13 -100°; C14-C15-N16-H30 -26°", "delta_e_kj_per_mol": 0.0}
{"conformer": "3", "shape": "C1-C2-O4-C5 -175°; C2-O4-C5-C6 -154°; O4-C5-C6-C7 -180°; O4-C5-C12-C13 -105°; C14-C15-N16-H30 26°", "delta_e_kj_per_mol": 0.1}
{"conformer": "4", "shape": "C1-C2-O4-C5 177°; C2-O4-C5-C6 -82°; O4-C5-C6-C7 -72°; O4-C5-C12-C13 13°; C14-C15-N16-H30 -27°", "delta_e_kj_per_mol": 2.1}
{"conformer": "5", "shape": "C1-C2-O4-C5 -177°; C2-O4-C5-C6 -152°; O4-C5-C6-C7 -76°; O4-C5-C12-C13 -158°; C14-C15-N16-H30 27°", "delta_e_kj_per_mol": 4.9}

**CC(=O)O[C@H](c1ccccc1)c1ccco1**

{"conformer": "1", "shape": "C1-C2-O4-C5 178°; C2-O4-C5-C6 -82°; O4-C5-C6-C7 143°; O4-C5-C12-C13 111°", "delta_e_kj_per_mol": 0.0}
{"conformer": "2", "shape": "C1-C2-O4-C5 177°; C2-O4-C5-C6 -84°; O4-C5-C6-C7 -72°; O4-C5-C12-C13 4°", "delta_e_kj_per_mol": 2.4}
{"conformer": "3", "shape": "C1-C2-O4-C5 -176°; C2-O4-C5-C6 -152°; O4-C5-C6-C7 144°; O4-C5-C12-C13 -103°", "delta_e_kj_per_mol": 2.6}
{"conformer": "4", "shape": "C1-C2-O4-C5 -177°; C2-O4-C5-C6 -136°; O4-C5-C6-C7 -85°; O4-C5-C12-C13 12°", "delta_e_kj_per_mol": 6.1}
{"conformer": "5", "shape": "C1-C2-O4-C5 177°; C2-O4-C5-C6 -80°; O4-C5-C6-C7 -38°; O4-C5-C12-C13 51°", "delta_e_kj_per_mol": 9.3}

**CC(=O)OCc1ccccc1**

{"conformer": "1", "shape": "C1-C2-O4-C5 -177°; C2-O4-C5-C6 86°; O4-C5-C6-C7 -95°", "delta_e_kj_per_mol": 0.0}
{"conformer": "2", "shape": "C1-C2-O4-C5 -180°; C2-O4-C5-C6 -179°; O4-C5-C6-C7 -90°", "delta_e_kj_per_mol": 2.8}
{"conformer": "3", "shape": "C1-C2-O4-C5 179°; C2-O4-C5-C6 175°; O4-C5-C6-C7 -57°", "delta_e_kj_per_mol": 4.0}
{"conformer": "4", "shape": "C1-C2-O4-C5 179°; C2-O4-C5-C6 179°; O4-C5-C6-C7 -5°", "delta_e_kj_per_mol": 4.3}
{"conformer": "5", "shape": "C1-C2-O4-C5 -10°; C2-O4-C5-C6 -75°; O4-C5-C6-C7 149°", "delta_e_kj_per_mol": 28.3}

**CC(C)(C)[C@H](C(N)=O)c1ccccc1**

{"conformer": "1", "shape": "C1-C2-C5-C6 -169°; C2-C5-C6-N7 128°; C5-C6-N7-H25 11°; C2-C5-C9-C10 82°", "delta_e_kj_per_mol": 0.0}
{"conformer": "2", "shape": "C1-C2-C5-C6 49°; C2-C5-C6-N7 -119°; C5-C6-N7-H25 -14°; C2-C5-C9-C10 64°", "delta_e_kj_per_mol": 10.4}

**CC(C)(C)[C@H](C=O)c1ccccc1**

{"conformer": "1", "shape": "C1-C2-C5-C6 -58°; C2-C5-C6-O7 -11°; C2-C5-C8-C9 -98°", "delta_e_kj_per_mol": 0.0}
{"conformer": "2", "shape": "C1-C2-C5-C6 -59°; C2-C5-C6-O7 103°; C2-C5-C8-C9 -105°", "delta_e_kj_per_mol": 3.1}
{"conformer": "3", "shape": "C1-C2-C5-C6 69°; C2-C5-C6-O7 -81°; C2-C5-C8-C9 -100°", "delta_e_kj_per_mol": 4.7}

**CC(C)(C)[C@H](CCO)c1ccccc1**

{"conformer": "1", "shape": "C1-C2-C5-C6 65°; C2-C5-C6-C7 -179°; C5-C6-C7-O8 -54°; C6-C7-O8-H29 80°; C2-C5-C9-C10 -101°", "delta_e_kj_per_mol": 0.0}
{"conformer": "2", "shape": "C1-C2-C5-C6 -62°; C2-C5-C6-C7 168°; C5-C6-C7-O8 -176°; C6-C7-O8-H29 -66°; C2-C5-C9-C10 -101°", "delta_e_kj_per_mol": 3.3}
{"conformer": "3", "shape": "C1-C2-C5-C6 -66°; C2-C5-C6-C7 150°; C5-C6-C7-O8 53°; C6-C7-O8-H29 41°; C2-C5-C9-C10 -101°", "delta_e_kj_per_mol": 7.9}
{"conformer": "4", "shape": "C1-C2-C5-C6 -55°; C2-C5-C6-C7 104°; C5-C6-C7-O8 -179°; C6-C7-O8-H29 -62°; C2-C5-C9-C10 -97°", "delta_e_kj_per_mol": 10.5}
{"conformer": "5", "shape": "C1-C2-C5-C6 66°; C2-C5-C6-C7 105°; C5-C6-C7-O8 -179°; C6-C7-O8-H29 180°; C2-C5-C9-C10 -96°", "delta_e_kj_per_mol": 11.1}